**Conformers of CSc1c([C@H](C)SC)coc1C#C[C@@]1([Si](C)(C)C)CCCCN1, computed (gas phase, atoms numbered as in the SMILES, hydrogens last, ±0.4 kJ/mol)**

| conformer | shape | ΔE (kJ/mol) |
| --- | --- | --- |
| 1 | C1-S2-C3-C4 -102°; C3-C4-C5-C6 -161°; C4-C5-S7-C8 64°; C13-C14-Si15-C16 -65°; C13 on C14 axial; Si15 on C14 equatorial | 0.00 |
| 2 | C1-S2-C3-C4 -117°; C3-C4-C5-C6 60°; C4-C5-S7-C8 -62°; C13-C14-Si15-C16 178°; C13 on C14 axial; Si15 on C14 equatorial | 4.42 |
| 3 | C1-S2-C3-C4 -110°; C3-C4-C5-C6 -118°; C4-C5-S7-C8 -59°; C13-C14-Si15-C16 175°; C13 on C14 axial; Si15 on C14 equatorial | 5.47 |
| 4 | C1-S2-C3-C4 113°; C3-C4-C5-C6 -79°; C4-C5-S7-C8 -68°; C13-C14-Si15-C16 55°; C13 on C14 axial; Si15 on C14 equatorial | 6.01 |
| 5 | C1-S2-C3-C4 80°; C3-C4-C5-C6 -121°; C4-C5-S7-C8 -57°; C13-C14-Si15-C16 174°; C13 on C14 axial; Si15 on C14 equatorial | 7.49 |